**Electron affinities of radicals, calculated (isolated molecules, 298.15 K, from a machine-learned potential, ±0.02 eV)**

radical: anion | electron affinity (eV)
CC(C[CH]C#N)C(C)(C)C: CC(C[CH-]C#N)C(C)(C)C | 1.452
O=C[C]1NC(=O)C1c1cccs1: O=C[C-]1NC(=O)C1c1cccs1 | 1.988
O=CC1NC(=O)[C]1c1cccs1: O=CC1NC(=O)[C-]1c1cccs1 | 2.332
O=CC1[N]C(=O)C1c1cccs1: O=CC1[N-]C(=O)C1c1cccs1 | 3.508